Proton affinities (calculated, gas phase, 298.15 K, from a machine-learned potential, ±0.5 kcal/mol):

CCc1cc(N)no1:

ion formed	atom	proton affinity (kcal/mol)
CCc1cc(N)[nH+]o1	N	219.0
CCc1cc([NH3+])no1	N	201.9

OB(O)c1conn1:

ion formed	atom	proton affinity (kcal/mol)
OB(O)c1con[nH+]1	N	197.0
OB(O)c1co[nH+]n1	N	185.4

CC(O)C(O)P(C)C:

ion formed	atom	proton affinity (kcal/mol)
CC(O)C(O)[PH+](C)C	P	229.7
CC([OH2+])C(O)P(C)C	O	200.3
CC(O)C([OH2+])P(C)C	O	199.0

COC(=O)CC(C)F:

ion formed	atom	proton affinity (kcal/mol)
COC(=[OH+])CC(C)F	O	202.1
C[OH+]C(=O)CC(C)F	O	184.5

N#CCc1ccon1:

ion formed	atom	proton affinity (kcal/mol)
N#CCc1cco[nH+]1	N	198.9
[NH+]#CCc1ccon1	N	188.3

O=C1CC(O)CN1O:

ion formed	atom	proton affinity (kcal/mol)
OC1CC(=[OH+])N(O)C1	O	210.4
O=C1CC([OH2+])CN1O	O	178.6